**Calculated electron affinities of radicals (gas phase, 298.15 K, machine-learned potential, ±2 kJ/mol)**

| radical | anion | electron affinity (kJ/mol) |
| --- | --- | --- |
| [O]C(=O)CC1CCOC1=O | O=C([O-])CC1CCOC1=O | 365 |
| O=C(O)[CH]C1CCOC1=O | O=C(O)[CH-]C1CCOC1=O | 209 |
| O=C(O)C[C]1CCOC1=O | O=C(O)C[C-]1CCOC1=O | 241 |
| [O]C(=O)n1cnnn1 | O=C([O-])n1cnnn1 | 487 |
| [O]C(=O)c1ccc2ccc(F)nc2c1 | O=C([O-])c1ccc2ccc(F)nc2c1 | 373 |